**Reaction enthalpies from bond strengths (calculated, isolated molecules, 298.15 K, bond dissociation enthalpies in kJ/mol, ±1.9 kJ/mol)**

N#Cc1ccon1 + hydrogen sulfide (S) -> N#Cc1cc(S)on1 + hydrogen ([H][H])
Broken: C-H in N#Cc1ccon1 501.8, S-H in hydrogen sulfide (S) 380.5
Formed: C-S in N#Cc1cc(S)on1 393.5, H-H in hydrogen ([H][H]) 435.4
ΔH = 882.3 - 828.9 = 53.4 kJ/mol